Molecules relaxed and distorted: calculated positions (Å); atoms in the order of the SMILES, hydrogens last

CC[C@@H](OC(C)=O)C(C)C:

Relaxed:
C1: at (-0.408, 0.010, -2.692)
C2: at (0.054, 0.797, -1.473)
C3: at (-0.385, 0.154, -0.173)
O4: at (0.305, -1.118, -0.108)
C5: at (-0.314, -2.107, 0.558)
C6: at (0.515, -3.358, 0.541)
O7: at (-1.389, -1.995, 1.091)
C8: at (-0.088, 0.952, 1.096)
C9: at (1.387, 1.306, 1.239)
C10: at (-0.963, 2.198, 1.171)
H11: at (0.020, -0.990, -2.690)
H12: at (-1.494, -0.088, -2.702)
H13: at (-0.107, 0.504, -3.614)
H14: at (1.140, 0.892, -1.479)
H15: at (-0.358, 1.807, -1.509)
H16: at (-1.455, -0.058, -0.205)
H17: at (0.702, -3.659, -0.488)
H18: at (1.478, -3.165, 1.008)
H19: at (-0.007, -4.144, 1.073)
H20: at (-0.372, 0.298, 1.925)
H21: at (1.576, 1.739, 2.222)
H22: at (2.020, 0.426, 1.130)
H23: at (1.691, 2.038, 0.492)
H24: at (-2.017, 1.954, 1.038)
H25: at (-0.682, 2.926, 0.408)
H26: at (-0.850, 2.680, 2.140)

9.4 kcal/mol higher:
C1: at (-0.430, 0.021, -2.694)
C2: at (0.055, 0.818, -1.478)
C3: at (-0.399, 0.118, -0.163)
O4: at (0.327, -1.099, -0.138)
C5: at (-0.311, -2.114, 0.562)
C6: at (0.547, -3.355, 0.574)
O7: at (-1.373, -2.004, 1.127)
C8: at (-0.056, 0.951, 1.078)
C9: at (1.347, 1.333, 1.235)
C10: at (-0.971, 2.177, 1.202)
H11: at (0.001, -0.953, -2.716)
H12: at (-1.501, -0.070, -2.687)
H13: at (-0.091, 0.497, -3.609)
H14: at (1.124, 0.885, -1.485)
H15: at (-0.383, 1.825, -1.493)
H16: at (-1.447, -0.080, -0.214)
H17: at (0.669, -3.636, -0.478)
H18: at (1.486, -3.160, 1.024)
H19: at (-0.017, -4.135, 1.062)
H20: at (-0.394, 0.262, 1.929)
H21: at (1.590, 1.724, 2.227)
H22: at (2.017, 0.449, 1.144)
H23: at (1.685, 1.997, 0.482)
H24: at (-2.014, 1.934, 1.027)
H25: at (-0.686, 2.908, 0.433)
H26: at (-0.843, 2.667, 2.116)

C=C(C)c1ccc(CC)cc1:

Relaxed:
C1: at (1.593, -3.043, 1.214)
C2: at (0.993, -2.499, 0.147)
C3: at (0.752, -3.309, -1.096)
C4: at (0.566, -1.081, 0.137)
C5: at (0.509, -0.356, -1.057)
C6: at (0.142, 0.985, -1.064)
C7: at (-0.195, 1.646, 0.114)
C8: at (-0.649, 3.079, 0.094)
C9: at (-2.143, 3.199, -0.204)
C10: at (-0.159, 0.918, 1.303)
C11: at (0.211, -0.419, 1.316)
H12: at (1.886, -4.084, 1.213)
H13: at (1.820, -2.465, 2.097)
H14: at (1.003, -4.353, -0.924)
H15: at (1.366, -2.952, -1.923)
H16: at (-0.288, -3.242, -1.411)
H17: at (0.769, -0.833, -1.991)
H18: at (0.122, 1.524, -2.003)
H19: at (-0.082, 3.627, -0.661)
H20: at (-0.428, 3.542, 1.057)
H21: at (-2.727, 2.672, 0.549)
H22: at (-2.375, 2.757, -1.172)
H23: at (-2.459, 4.241, -0.217)
H24: at (-0.432, 1.405, 2.232)
H25: at (0.206, -0.963, 2.251)

13.6 kcal/mol higher:
C1: at (1.578, -3.076, 1.223)
C2: at (0.986, -2.508, 0.104)
C3: at (0.738, -3.251, -1.105)
C4: at (0.564, -1.086, 0.155)
C5: at (0.509, -0.384, -1.060)
C6: at (0.154, 0.995, -1.073)
C7: at (-0.202, 1.662, 0.108)
C8: at (-0.652, 3.117, 0.085)
C9: at (-2.140, 3.252, -0.216)
C10: at (-0.156, 0.893, 1.284)
C11: at (0.186, -0.398, 1.313)
H12: at (1.871, -4.077, 1.224)
H13: at (1.836, -2.478, 2.114)
H14: at (1.008, -4.356, -0.934)
H15: at (1.348, -2.942, -1.913)
H16: at (-0.229, -3.231, -1.405)
H17: at (0.762, -0.836, -1.988)
H18: at (0.127, 1.492, -2.046)
H19: at (-0.059, 3.649, -0.632)
H20: at (-0.430, 3.548, 1.084)
H21: at (-2.718, 2.716, 0.557)
H22: at (-2.353, 2.781, -1.166)
H23: at (-2.484, 4.233, -0.226)
H24: at (-0.419, 1.397, 2.240)
H25: at (0.204, -0.987, 2.228)

C=C(CO/C=C\O)c1ccc(F)cc1:

Relaxed:
C1: at (-2.270, 1.002, 1.054)
C2: at (-1.216, 0.186, 0.945)
C3: at (-1.366, -1.286, 1.224)
O4: at (-0.757, -2.095, 0.224)
C5: at (-1.352, -1.971, -1.012)
C6: at (-0.595, -1.731, -2.082)
O7: at (0.745, -1.528, -2.040)
C8: at (0.129, 0.666, 0.562)
C9: at (0.275, 1.715, -0.351)
C10: at (1.531, 2.177, -0.720)
C11: at (2.646, 1.569, -0.173)
F12: at (3.864, 2.005, -0.531)
C13: at (2.547, 0.519, 0.721)
C14: at (1.282, 0.069, 1.078)
H15: at (-3.249, 0.611, 1.294)
H16: at (-2.177, 2.071, 0.928)
H17: at (-2.428, -1.534, 1.315)
H18: at (-0.872, -1.563, 2.155)
H19: at (-2.421, -2.119, -1.073)
H20: at (-1.008, -1.704, -3.076)
H21: at (1.002, -1.509, -1.110)
H22: at (-0.605, 2.154, -0.798)
H23: at (1.653, 2.978, -1.435)
H24: at (3.443, 0.069, 1.122)
H25: at (1.200, -0.754, 1.774)

25.1 kcal/mol higher:
C1: at (-2.270, 1.002, 1.054)
C2: at (-1.216, 0.186, 0.945)
C3: at (-1.366, -1.286, 1.224)
O4: at (-0.757, -2.095, 0.224)
C5: at (-1.352, -1.971, -1.012)
C6: at (-0.595, -1.731, -2.082)
O7: at (0.745, -1.528, -2.040)
C8: at (0.146, 0.793, 0.453)
C9: at (0.275, 1.715, -0.351)
C10: at (1.531, 2.177, -0.720)
C11: at (2.646, 1.569, -0.173)
F12: at (3.864, 2.005, -0.531)
C13: at (2.547, 0.519, 0.721)
C14: at (1.282, 0.069, 1.078)
H15: at (-3.249, 0.611, 1.294)
H16: at (-2.177, 2.071, 0.928)
H17: at (-2.428, -1.534, 1.315)
H18: at (-0.872, -1.563, 2.155)
H19: at (-2.421, -2.119, -1.073)
H20: at (-1.008, -1.704, -3.076)
H21: at (1.002, -1.509, -1.110)
H22: at (-0.605, 2.154, -0.798)
H23: at (1.653, 2.978, -1.435)
H24: at (3.443, 0.069, 1.122)
H25: at (1.200, -0.754, 1.774)

Nc1ccc(NC(=O)Nc2ccc(F)cc2)cc1:

Relaxed:
N1: at (4.509, 0.241, 2.314)
C2: at (3.601, -0.065, 1.305)
C3: at (2.718, -1.139, 1.444)
C4: at (1.865, -1.490, 0.407)
C5: at (1.854, -0.761, -0.780)
N6: at (0.957, -1.116, -1.823)
C7: at (-0.386, -0.802, -1.874)
O8: at (-1.048, -1.022, -2.871)
N9: at (-0.873, -0.255, -0.715)
C10: at (-2.187, 0.159, -0.451)
C11: at (-3.262, -0.082, -1.308)
C12: at (-4.535, 0.355, -0.955)
C13: at (-4.723, 1.021, 0.240)
F14: at (-5.957, 1.441, 0.573)
C15: at (-3.675, 1.270, 1.106)
C16: at (-2.406, 0.835, 0.752)
C17: at (2.728, 0.316, -0.918)
C18: at (3.601, 0.652, 0.105)
H19: at (4.837, 1.192, 2.312)
H20: at (4.235, -0.057, 3.234)
H21: at (2.716, -1.714, 2.361)
H22: at (1.199, -2.335, 0.511)
H23: at (1.330, -1.345, -2.728)
H24: at (-0.201, -0.071, 0.011)
H25: at (-3.095, -0.599, -2.237)
H26: at (-5.378, 0.179, -1.607)
H27: at (-3.852, 1.793, 2.032)
H28: at (-1.573, 1.025, 1.418)
H29: at (2.717, 0.892, -1.833)
H30: at (4.284, 1.482, -0.021)

93.5 kcal/mol higher:
N1: at (4.548, 0.324, 2.234)
C2: at (3.671, -0.098, 1.323)
C3: at (2.718, -1.142, 1.499)
C4: at (1.884, -1.536, 0.484)
C5: at (1.887, -0.753, -0.787)
N6: at (0.989, -1.130, -1.844)
C7: at (-0.500, -0.808, -1.842)
O8: at (-1.071, -1.013, -2.830)
N9: at (-0.813, -0.232, -0.736)
C10: at (-2.204, 0.189, -0.360)
C11: at (-3.245, -0.063, -1.412)
C12: at (-4.529, 0.371, -0.903)
C13: at (-4.769, 1.046, 0.229)
F14: at (-5.933, 1.404, 0.522)
C15: at (-3.717, 1.322, 1.169)
C16: at (-2.351, 0.809, 0.802)
C17: at (2.756, 0.362, -0.888)
C18: at (3.596, 0.622, 0.114)
H19: at (4.724, 1.230, 2.361)
H20: at (4.200, -0.092, 3.205)
H21: at (2.712, -1.694, 2.368)
H22: at (1.285, -2.328, 0.510)
H23: at (1.285, -1.400, -2.727)
H24: at (-0.242, -0.123, -0.063)
H25: at (-3.100, -0.545, -2.309)
H26: at (-5.326, 0.198, -1.610)
H27: at (-3.868, 1.813, 2.036)
H28: at (-1.609, 1.048, 1.346)
H29: at (2.689, 0.976, -1.788)
H30: at (4.304, 1.499, 0.014)